Tautomers (calculated, isolated molecules, 298.15 K, machine-learned potential, ±0.5 kcal/mol)

tautomer A: tautomer B; ΔH (A to B) (kcal/mol); ΔG (A to B) (kcal/mol)
CN(C)CN=C(O)c1cccc(Br)c1: CN(C)CNC(=O)c1cccc(Br)c1; -8.0; -8.5
NC(O)=COS(=O)(=O)O: NC(=O)COS(=O)(=O)O; -27.4; -26.6
N=C(O)COS(=O)(=O)O: NC(=O)COS(=O)(=O)O; -13.0; -13.4
C=C(O)OC1C=CC(CCO)C=C1: CC(=O)OC1C=CC(CCO)C=C1; -27.3; -27.6